Distorted molecules, calculated positions (Å) and forces (eV/Å, ±0.009). Atoms in the order of the SMILES, hydrogens last

Fc1ccc([C@H]2CC[C@@H](Cl)CC2)cc1

Energy above the relaxed shape: 10.76 eV

F1: at (1.62, -4.33, -1.28); force (3.50, -5.74, -1.94)
C2: at (1.26, -3.16, -1.29); force (-7.53, -6.48, 13.59)
C3: at (0.32, -3.03, -0.03); force (2.00, 3.92, -6.11)
C4: at (-0.41, -1.90, 0.03); force (2.50, 0.24, 0.39)
C5: at (0.10, -0.81, -0.67); force (-4.14, 4.86, -4.11)
C6: at (-0.76, 0.60, -0.69); force (-3.11, -4.76, 1.12)
C7: at (-1.67, 0.77, 0.58); force (-8.28, -1.62, -8.68)
C8: at (-1.09, 0.77, 1.82); force (-2.41, 10.20, 3.25)
C9: at (-0.15, 2.01, 1.87); force (2.85, -2.98, -3.36)
Cl10: at (0.70, 2.06, 3.33); force (1.17, 0.00, 2.26)
C11: at (0.93, 1.75, 0.68); force (-5.06, 10.93, -0.18)
C12: at (0.15, 1.61, -0.61); force (4.83, 6.80, -3.03)
C13: at (0.74, -0.87, -1.91); force (-1.00, -8.00, 8.39)
C14: at (1.41, -2.15, -1.87); force (6.06, 12.24, -15.43)
H15: at (0.11, -3.82, 0.45); force (-1.16, -5.32, 3.30)
H16: at (-1.07, -1.74, 0.81); force (-1.55, 0.21, 1.31)
H17: at (-1.34, 0.74, -1.67); force (0.43, -0.83, 1.65)
H18: at (-2.67, -0.17, 0.31); force (2.89, 2.13, 1.42)
H19: at (-2.41, 1.64, 0.27); force (1.85, -1.18, 1.20)
H20: at (-0.66, -0.01, 2.05); force (4.45, -7.49, 2.73)
H21: at (-1.63, 1.28, 2.64); force (-1.40, -1.99, -0.11)
H22: at (-0.67, 2.93, 1.84); force (-0.60, 0.69, -0.86)
H23: at (1.48, 2.85, 0.66); force (-0.51, -3.23, -0.16)
H24: at (1.44, 0.97, 0.79); force (4.79, -6.17, 1.84)
H25: at (-0.36, 2.63, -0.81); force (0.56, -1.24, 0.24)
H26: at (0.91, 1.56, -1.54); force (-1.31, 0.28, 2.05)
H27: at (1.09, -0.13, -2.40); force (2.05, 4.94, -3.68)
H28: at (2.18, -2.19, -2.93); force (-1.86, -0.42, 2.89)

c1ccc(-c2cccc(C[C@@H]3CO3)c2)cc1

Energy above the relaxed shape: 1.92 eV

C1: at (-2.35, 3.94, 0.08); force (0.46, -0.06, 1.33)
C2: at (-1.58, 3.29, 1.03); force (-1.04, 1.06, -0.70)
C3: at (-0.84, 2.16, 0.68); force (1.70, -0.32, 4.86)
C4: at (-0.71, 1.53, -0.44); force (-6.18, 5.74, -8.44)
C5: at (-0.09, 0.46, -0.99); force (2.52, -3.62, 0.58)
C6: at (0.55, 0.37, -2.23); force (-0.12, 0.28, -0.18)
C7: at (1.28, -0.76, -2.56); force (-0.15, 0.04, 0.05)
C8: at (1.38, -1.82, -1.66); force (0.00, -0.04, 0.06)
C9: at (0.75, -1.75, -0.42); force (-0.12, -0.08, 0.05)
C10: at (0.85, -2.87, 0.57); force (0.04, -0.04, -0.03)
C11: at (1.67, -2.49, 1.77); force (0.02, 0.01, 0.01)
C12: at (1.37, -3.00, 3.11); force (0.00, 0.01, -0.01)
O13: at (1.01, -1.67, 2.74); force (0.00, 0.00, 0.00)
C14: at (0.02, -0.60, -0.10); force (0.48, -1.04, -0.20)
C15: at (-1.65, 2.33, -1.57); force (1.43, -0.79, 2.49)
C16: at (-2.39, 3.45, -1.23); force (0.72, -1.34, -0.86)
H17: at (-2.93, 4.81, 0.35); force (0.01, 0.01, 0.03)
H18: at (-1.53, 3.66, 2.04); force (0.04, -0.09, -0.05)
H19: at (-0.22, 1.67, 1.42); force (0.05, 0.37, 0.95)
H20: at (0.49, 1.20, -2.93); force (0.04, 0.04, 0.05)
H21: at (1.78, -0.82, -3.52); force (-0.02, 0.03, -0.01)
H22: at (1.95, -2.70, -1.92); force (0.01, 0.00, 0.00)
H23: at (1.31, -3.75, 0.10); force (0.00, 0.00, 0.01)
H24: at (-0.14, -3.17, 0.92); force (-0.01, -0.01, 0.00)
H25: at (2.69, -2.18, 1.57); force (-0.02, 0.00, 0.00)
H26: at (0.53, -3.68, 3.23); force (0.00, 0.00, 0.00)
H27: at (2.15, -3.08, 3.85); force (0.00, 0.00, 0.00)
H28: at (-0.48, -0.56, 0.86); force (0.04, 0.03, 0.01)
H29: at (-1.70, 1.94, -2.58); force (0.08, -0.15, 0.04)
H30: at (-3.00, 3.95, -1.97); force (0.00, -0.03, -0.05)

CSCC(=O)C[SiH3]

Energy above the relaxed shape: 3.99 eV

C1: at (0.43, -2.88, -0.35); force (2.04, 3.01, 4.19)
S2: at (-0.88, -1.75, -0.59); force (-2.19, -1.65, -2.15)
C3: at (-0.70, -0.63, 0.71); force (-5.06, -2.93, 3.34)
C4: at (0.33, 0.10, 0.31); force (12.26, 1.71, 4.16)
O5: at (1.57, -0.02, 0.85); force (-4.51, -1.07, -1.46)
C6: at (0.32, 1.22, -0.45); force (-4.09, 4.04, -8.44)
Si7: at (-0.35, 2.88, 0.27); force (3.99, -1.02, -3.59)
H8: at (0.33, -3.58, -1.03); force (-0.43, -3.41, -3.60)
H9: at (0.49, -3.39, 0.65); force (-0.33, 0.75, -0.71)
H10: at (1.35, -2.29, -0.51); force (0.03, -0.68, 0.18)
H11: at (-1.67, -0.04, 0.72); force (1.05, -0.83, 0.44)
H12: at (-0.45, -1.26, 1.61); force (-0.59, 1.13, -0.43)
H13: at (1.12, 1.49, -1.24); force (-0.68, -0.88, 2.10)
H14: at (-0.61, 0.88, -1.40); force (1.91, 1.33, 2.40)
H15: at (0.76, 3.23, 1.05); force (0.87, 0.84, 0.99)
H16: at (-0.60, 3.75, -0.86); force (0.08, 0.31, -0.20)
H17: at (-1.46, 2.73, 0.92); force (-4.35, -0.65, 2.78)

CP(C)/C=C/C=C\C=C\C1CC1

Energy above the relaxed shape: 8.31 eV

C1: at (-2.86, 3.52, 2.09); force (-0.11, -5.64, -6.27)
P2: at (-1.91, 1.94, 2.41); force (-2.10, -1.18, -4.47)
C3: at (-1.19, 2.17, 3.91); force (7.83, 5.21, -4.66)
C4: at (-0.61, 2.15, 1.12); force (-0.18, -0.67, 0.19)
C5: at (-0.19, 1.20, 0.21); force (-1.54, -0.43, 2.77)
C6: at (0.91, 1.24, -0.61); force (3.53, 1.82, -2.43)
C7: at (1.56, 0.22, -1.39); force (-2.36, 7.36, 3.34)
C8: at (0.92, -0.92, -1.49); force (-0.55, -8.90, -5.78)
C9: at (1.48, -1.83, -2.58); force (-2.59, 1.48, 5.13)
C10: at (1.26, -3.23, -2.69); force (-5.07, -2.28, -2.53)
C11: at (1.53, -4.33, -1.70); force (4.93, 0.45, 0.64)
C12: at (0.12, -3.88, -1.71); force (6.71, 6.95, 4.95)
H13: at (-3.49, 3.66, 2.82); force (-3.75, 0.72, 3.23)
H14: at (-2.30, 4.31, 1.92); force (3.17, 3.99, -0.47)
H15: at (-3.38, 3.35, 0.85); force (1.10, 0.35, 4.07)
H16: at (-0.50, 1.54, 4.29); force (2.39, -2.49, 0.45)
H17: at (-0.38, 3.42, 3.87); force (-2.12, -3.12, 0.33)
H18: at (-1.78, 2.31, 4.61); force (-6.32, 1.79, 6.70)
H19: at (-0.19, 3.14, 1.20); force (0.59, 0.33, -0.45)
H20: at (-0.63, 0.22, 0.33); force (-0.43, 0.00, 0.01)
H21: at (1.38, 2.27, -0.75); force (-0.54, -1.28, 0.42)
H22: at (2.24, 0.74, -2.01); force (1.22, -1.01, -0.75)
H23: at (-0.10, -1.32, -1.17); force (1.79, 1.24, 0.33)
H24: at (2.33, -1.55, -3.06); force (2.46, 1.58, -1.44)
H25: at (0.93, -3.63, -3.86); force (1.41, 1.02, 3.26)
H26: at (2.05, -5.20, -2.17); force (-1.48, 0.47, 0.66)
H27: at (2.25, -3.95, -0.87); force (-1.69, -0.67, -1.21)
H28: at (-0.13, -3.41, -0.69); force (0.05, -0.57, -2.24)
H29: at (-0.40, -4.55, -2.05); force (-6.38, -6.51, -3.76)